# Binding of pairs of molecules, computed (isolated molecules, best geometry found, against the relaxed molecules far apart, machine-learned potential, ±0.004 eV)

pair	binding energy (eV)
FC/C=C/S with ethylene (C=C)	0.090
CS(=O)(=O)C[SiH3] with fluorobenzene (Fc1ccccc1)	0.241
OC[C@@H](O)Br with benzene (c1ccccc1)	0.210